Tautomeric equilibria, computed (isolated molecules, 298.15 K, ±0.017 eV)

tautomer A: tautomer B, ΔH (A to B) (eV), ΔG (A to B) (eV), B at equilibrium (%)
- O=C(O)CCO[N+](=O)[O-]: O=[N+]([O-])OCC=C(O)O, 1.002, 1.001, <1
- CC(=O)N(C)CP(C)C: C=C(O)N(C)CP(C)C, 1.095, 1.145, <1
- C=CCCN=O: C=CCC=NO, -0.660, -0.657, >99
- CP(C)C1COC1=O: CP(C)C1=C(O)OC1, 1.339, 1.306, <1